Computed conformers (gas phase, atoms numbered as in the SMILES, hydrogens last, machine-learned potential, ±0.4 kJ/mol)

C#C[C@@H](O)[C@@H](O)COc1ccccc1:

| conformer | shape | energy above the lowest (kJ/mol) |
| --- | --- | --- |
| 1 | C2-C3-O4-H17 64°; C2-C3-C5-O6 -177°; C3-C5-O6-H19 40°; C3-C5-C7-O8 -53°; C5-C7-O8-C9 -178°; hydrogen bond O6-H···O4 2.19 Å | 0.00 |
| 2 | C2-C3-O4-H17 73°; C2-C3-C5-O6 -69°; C3-C5-O6-H19 176°; C3-C5-C7-O8 179°; C5-C7-O8-C9 175° | 5.81 |
| 3 | C2-C3-O4-H17 -43°; C2-C3-C5-O6 -63°; C3-C5-O6-H19 -46°; C3-C5-C7-O8 60°; C5-C7-O8-C9 179°; hydrogen bond O6-H···O4 2.24 Å | 6.34 |
| 4 | C2-C3-O4-H17 -39°; C2-C3-C5-O6 59°; C3-C5-O6-H19 79°; C3-C5-C7-O8 -66°; C5-C7-O8-C9 -179° | 9.55 |

C#C[C@@H](O)[C@H](O)COc1ccccc1:

| conformer | shape | energy above the lowest (kJ/mol) |
| --- | --- | --- |
| 1 | C2-C3-O4-H17 164°; C2-C3-C5-O6 -172°; C3-C5-O6-H19 -84°; C3-C5-C7-O8 67°; C5-C7-O8-C9 175°; hydrogen bond O4-H···O6 2.17 Å | 0.00 |
| 2 | C2-C3-O4-H17 163°; C2-C3-C5-O6 -173°; C3-C5-O6-H19 -83°; C3-C5-C7-O8 66°; C5-C7-O8-C9 180°; hydrogen bond O4-H···O6 2.17 Å | 0.07 |
| 3 | C2-C3-O4-H17 169°; C2-C3-C5-O6 -177°; C3-C5-O6-H19 -173°; C3-C5-C7-O8 175°; C5-C7-O8-C9 -178°; hydrogen bond O4-H···O6 2.19 Å | 0.95 |
| 4 | C2-C3-O4-H17 70°; C2-C3-C5-O6 -69°; C3-C5-O6-H19 -166°; C3-C5-C7-O8 175°; C5-C7-O8-C9 -176° | 1.97 |
| 5 | C2-C3-O4-H17 75°; C2-C3-C5-O6 65°; C3-C5-O6-H19 -54°; C3-C5-C7-O8 -56°; C5-C7-O8-C9 179° | 3.57 |

C#C[C@@H](O)[C@@H](O)C[SiH3]:

| conformer | shape | energy above the lowest (kJ/mol) |
| --- | --- | --- |
| 1 | C2-C3-O4-H11 74°; C2-C3-C5-O6 -64°; C3-C5-O6-H13 68°; C3-C5-C7-Si8 -174° | 0.00 |
| 2 | C2-C3-O4-H11 -38°; C2-C3-C5-O6 -63°; C3-C5-O6-H13 -49°; C3-C5-C7-Si8 -174° | 2.31 |
| 3 | C2-C3-O4-H11 -39°; C2-C3-C5-O6 -66°; C3-C5-O6-H13 -47°; C3-C5-C7-Si8 61°; hydrogen bond O6-H···O4 2.21 Å | 4.45 |
| 4 | C2-C3-O4-H11 -48°; C2-C3-C5-O6 57°; C3-C5-O6-H13 -60°; C3-C5-C7-Si8 -176° | 5.16 |
| 5 | C2-C3-O4-H11 -41°; C2-C3-C5-O6 179°; C3-C5-O6-H13 57°; C3-C5-C7-Si8 -59° | 5.61 |

18
C#C[C@@H](O)[C@@H](O)C[SiH3] conformer 1, 0.00 kJ/mol
C 0.3938 1.8362 2.3458
C 0.7933 1.5371 1.2477
C 1.2714 1.0868 -0.0708
O 2.6624 0.8491 -0.0640
C 0.5217 -0.1809 -0.4950
O 0.8328 -1.2242 0.4226
C -0.9762 0.0173 -0.6555
Si -1.8834 -1.5935 -0.9869
H 0.0605 2.1349 3.3089
H 1.0948 1.8719 -0.8059
H 2.7897 0.0222 0.4138
H 0.9637 -0.5015 -1.4386
H 0.4390 -0.9912 1.2706
H -1.1645 0.7082 -1.4813
H -1.3879 0.4850 0.2438
H -3.2483 -1.2873 -1.4613
H -1.1735 -2.3602 -2.0295
H -1.9893 -2.4100 0.2357

18
C#C[C@@H](O)[C@@H](O)C[SiH3] conformer 2, 2.31 kJ/mol
C 2.2102 -0.3780 2.0968
C 1.7640 0.1765 1.1244
C 1.2654 0.8755 -0.0621
O 2.2184 0.8379 -1.1225
C -0.0039 0.2480 -0.6378
O 0.2548 -1.0716 -1.0707
C -1.1508 0.1972 0.3498
Si -2.6344 -0.7312 -0.3323
H 2.5946 -0.8783 2.9510
H 1.0430 1.9129 0.2053
H 3.0958 0.9325 -0.7464
H -0.2807 0.8734 -1.4951
H 1.0517 -1.0389 -1.6090
H -0.8188 -0.2870 1.2713
H -1.4581 1.2135 0.6071
H -2.9124 -0.2718 -1.7090
H -3.8102 -0.4223 0.5090
H -2.4286 -2.1883 -0.3298

18
C#C[C@@H](O)[C@@H](O)C[SiH3] conformer 3, 4.45 kJ/mol
C 2.6740 0.7737 -0.4484
C 1.5142 0.6003 -0.7257
C 0.1051 0.4262 -1.0851
O -0.0546 0.2213 -2.4866
C -0.5335 -0.7957 -0.4217
O 0.0649 -1.9784 -0.9076
C -0.4053 -0.7938 1.0874
Si -1.2033 0.6446 1.9843
H 3.6971 0.9127 -0.2004
H -0.4461 1.3202 -0.7773
H 0.5660 0.7882 -2.9482
H -1.5919 -0.7689 -0.7077
H 0.0973 -1.8973 -1.8661
H 0.6540 -0.8434 1.3499
H -0.8629 -1.7133 1.4577
H -1.1420 0.4091 3.4390
H -0.5153 1.9165 1.6808
H -2.6178 0.7780 1.5757

18
C#C[C@@H](O)[C@@H](O)C[SiH3] conformer 4, 5.16 kJ/mol
C -3.2899 0.5814 1.0919
C -2.3929 0.3727 0.3132
C -1.2737 0.1216 -0.6035
O -1.1420 1.1504 -1.5696
C 0.0443 0.0677 0.1748
O -0.0281 -0.9349 1.1735
C 1.2178 -0.2716 -0.7201
Si 2.8159 -0.4702 0.2440
H -4.0896 0.7695 1.7650
H -1.4213 -0.8512 -1.0829
H -2.0072 1.3267 -1.9440
H 0.1946 1.0542 0.6266
H -0.7464 -0.7128 1.7726
H 1.0042 -1.1982 -1.2600
H 1.3368 0.5161 -1.4642
H 2.9397 0.6347 1.2177
H 3.9569 -0.3998 -0.6929
H 2.8809 -1.7564 0.9579

C#CC[C@@H](O)[C@@H](O)C#C:

| conformer | shape | energy above the lowest (kJ/mol) |
| --- | --- | --- |
| 1 | C2-C3-C4-O5 55°; C3-C4-O5-H14 -47°; C3-C4-C6-O7 -62°; C4-C6-O7-H16 -50°; hydrogen bond O7-H···O5 2.23 Å | 0.00 |
| 2 | C2-C3-C4-O5 -67°; C3-C4-O5-H14 87°; C3-C4-C6-O7 -76°; C4-C6-O7-H16 68°; hydrogen bond O5-H···O7 2.18 Å | 0.69 |
| 3 | C2-C3-C4-O5 176°; C3-C4-O5-H14 63°; C3-C4-C6-O7 175°; C4-C6-O7-H16 48° | 0.90 |
| 4 | C2-C3-C4-O5 60°; C3-C4-O5-H14 -57°; C3-C4-C6-O7 -180°; C4-C6-O7-H16 52° | 3.45 |
| 5 | C2-C3-C4-O5 178°; C3-C4-O5-H14 -76°; C3-C4-C6-O7 179°; C4-C6-O7-H16 56° | 8.49 |

17
C#CC[C@@H](O)[C@@H](O)C#C conformer 1, 0.00 kJ/mol
C -3.0678 -1.2983 -0.6816
C -2.1706 -0.6016 -0.2761
C -1.0168 0.1881 0.1447
C 0.2782 -0.5026 -0.2809
O 0.2902 -0.7646 -1.6739
C 1.5067 0.3785 -0.0529
O 1.4263 1.5580 -0.8285
C 1.6488 0.7391 1.3566
C 1.7535 0.9988 2.5278
H -3.8814 -1.8959 -1.0103
H -1.0199 0.3145 1.2270
H -1.0563 1.1787 -0.3086
H 0.4017 -1.4306 0.2848
H -0.5576 -1.1553 -1.9088
H 2.3797 -0.2101 -0.3523
H 1.2250 1.2620 -1.7229
H 1.8603 1.2413 3.5560

17
C#CC[C@@H](O)[C@@H](O)C#C conformer 2, 0.69 kJ/mol
C -1.6108 0.3088 -2.1699
C -1.3795 -0.2281 -1.1147
C -1.0909 -0.8673 0.1690
C 0.4033 -1.0592 0.4555
O 0.9868 -1.9833 -0.4293
C 1.2253 0.2406 0.4282
O 1.4544 0.6651 -0.9057
C 0.6199 1.2867 1.2575
C 0.0976 2.1346 1.9361
H -1.8324 0.7685 -3.1012
H -1.5521 -1.8543 0.1826
H -1.5366 -0.2758 0.9692
H 0.4847 -1.4834 1.4571
H 1.2561 -1.4833 -1.2085
H 2.2137 0.0032 0.8202
H 0.6075 0.9354 -1.2792
H -0.3470 2.8917 2.5331

17
C#CC[C@@H](O)[C@@H](O)C#C conformer 3, 0.90 kJ/mol
C -1.6119 -2.4989 1.0612
C -1.4794 -1.5436 0.3387
C -1.2700 -0.3920 -0.5343
C 0.1965 -0.2193 -0.9231
O 0.3547 0.8419 -1.8482
C 1.1242 0.0072 0.2745
O 2.4666 0.0412 -0.1586
C 0.7438 1.2503 0.9675
C 0.4037 2.2948 1.4656
H -1.7441 -3.3380 1.6979
H -1.6188 0.5148 -0.0352
H -1.8491 -0.5084 -1.4500
H 0.5508 -1.1128 -1.4351
H 0.0749 1.6534 -1.4098
H 1.0372 -0.8321 0.9627
H 2.4934 0.6376 -0.9142
H 0.1275 3.2039 1.9404

17
C#CC[C@@H](O)[C@@H](O)C#C conformer 4, 3.45 kJ/mol
C 2.7729 -1.4709 -1.4177
C 1.9630 -0.6280 -1.1225
C 0.9274 0.3230 -0.7275
C -0.3634 -0.4153 -0.3844
O -0.1704 -1.3297 0.6773
C -1.4794 0.5214 0.0691
O -2.6369 -0.2265 0.3723
C -1.0618 1.3696 1.1964
C -0.7206 2.0693 2.1159
H 3.5053 -2.1891 -1.6919
H 0.7437 1.0295 -1.5389
H 1.2560 0.8880 0.1450
H -0.7310 -0.9405 -1.2709
H 0.5328 -1.9348 0.4259
H -1.7467 1.1651 -0.7697
H -2.3592 -0.9127 0.9879
H -0.4317 2.6814 2.9337

C#CC[C@@H](O)[C@@H](O)CC:

| conformer | shape | energy above the lowest (kJ/mol) |
| --- | --- | --- |
| 1 | C2-C3-C4-O5 -179°; C3-C4-O5-H14 167°; C3-C4-C6-O7 -175°; C4-C6-O7-H16 -77°; C4-C6-C8-C9 -180°; hydrogen bond O5-H···O7 2.21 Å | 0.00 |
| 2 | C2-C3-C4-O5 -57°; C3-C4-O5-H14 48°; C3-C4-C6-O7 54°; C4-C6-O7-H16 179°; C4-C6-C8-C9 176° | 0.41 |
| 3 | C2-C3-C4-O5 58°; C3-C4-O5-H14 -50°; C3-C4-C6-O7 56°; C4-C6-O7-H16 79°; C4-C6-C8-C9 175° | 0.91 |
| 4 | C2-C3-C4-O5 58°; C3-C4-O5-H14 -51°; C3-C4-C6-O7 62°; C4-C6-O7-H16 177°; C4-C6-C8-C9 -55° | 1.02 |
| 5 | C2-C3-C4-O5 -56°; C3-C4-O5-H14 48°; C3-C4-C6-O7 61°; C4-C6-O7-H16 179°; C4-C6-C8-C9 -56° | 2.22 |

C#CC[C@@H](O)[C@H](O)CC:

| conformer | shape | energy above the lowest (kJ/mol) |
| --- | --- | --- |
| 1 | C2-C3-C4-O5 55°; C3-C4-O5-H14 -47°; C3-C4-C6-O7 -63°; C4-C6-O7-H16 -51°; C4-C6-C8-C9 -176°; hydrogen bond O7-H···O5 2.24 Å | 0.00 |
| 2 | C2-C3-C4-O5 57°; C3-C4-O5-H14 -58°; C3-C4-C6-O7 -179°; C4-C6-O7-H16 46°; C4-C6-C8-C9 55°; hydrogen bond O7-H···O5 2.19 Å | 2.31 |
| 3 | C2-C3-C4-O5 -60°; C3-C4-O5-H14 51°; C3-C4-C6-O7 179°; C4-C6-O7-H16 43°; C4-C6-C8-C9 55°; hydrogen bond O7-H···O5 2.22 Å | 3.60 |
| 4 | C2-C3-C4-O5 173°; C3-C4-O5-H14 80°; C3-C4-C6-O7 -67°; C4-C6-O7-H16 -177°; C4-C6-C8-C9 179°; hydrogen bond O5-H···O7 2.17 Å | 4.32 |
| 5 | C2-C3-C4-O5 177°; C3-C4-O5-H14 81°; C3-C4-C6-O7 -65°; C4-C6-O7-H16 84°; C4-C6-C8-C9 -63°; hydrogen bond O5-H···O7 2.27 Å | 6.84 |